# Reaction thermochemistry (computed, isolated molecules, 298.15 K, ±0.04 eV)

reaction: reaction enthalpy (eV)
FC(F)(F)c1ccc(-c2cccc(CCl)c2)cc1 + ClCl (chlorine) → FC(F)(F)c1ccc(-c2cccc(CCl)c2)c(Cl)c1 + Cl (hydrogen chloride): -1.161
FC(F)(F)c1ccc(-c2cccc(CCl)c2)cc1 + ClCl (chlorine) → FC(F)(F)c1ccc(-c2cccc(CCl)c2)cc1Cl + Cl (hydrogen chloride): -1.132